## Conformers, computed (gas phase, atoms numbered as in the SMILES, hydrogens last, from a machine-learned potential, ±0.1 kcal/mol)

### CS(=O)(=O)[C@@H]1CCC[C@@H](OC[C@H]2CC[C@@H](Cc3nnno3)C2)CC1

| conformer | shape | energy above the lowest (kcal/mol) |
| --- | --- | --- |
| 1 | C1-S2-C5-C6 72°; C8-C9-O10-C11 -169°; C9-O10-C11-C12 169°; O10-C11-C12-C13 180°; C14-C15-C16-C17 179° | 0.00 |
| 2 | C1-S2-C5-C6 63°; C8-C9-O10-C11 -159°; C9-O10-C11-C12 172°; O10-C11-C12-C13 -179°; C14-C15-C16-C17 55° | 0.09 |
| 3 | C1-S2-C5-C6 -74°; C8-C9-O10-C11 -153°; C9-O10-C11-C12 -168°; O10-C11-C12-C13 66°; C14-C15-C16-C17 58° | 0.53 |
| 4 | C1-S2-C5-C6 -169°; C8-C9-O10-C11 -82°; C9-O10-C11-C12 178°; O10-C11-C12-C13 63°; C14-C15-C16-C17 60° | 0.64 |
| 5 | C1-S2-C5-C6 -173°; C8-C9-O10-C11 -81°; C9-O10-C11-C12 -180°; O10-C11-C12-C13 61°; C14-C15-C16-C17 -175° | 0.64 |

### CS(=O)(=O)[C@@H]1CCC[C@H](OC[C@@H]2CC[C@@H](Cc3nnno3)C2)CC1

| conformer | shape | energy above the lowest (kcal/mol) |
| --- | --- | --- |
| 1 | C1-S2-C5-C6 67°; C8-C9-O10-C11 151°; C9-O10-C11-C12 162°; O10-C11-C12-C13 57°; C14-C15-C16-C17 -72° | 0.00 |
| 2 | C1-S2-C5-C6 60°; C8-C9-O10-C11 168°; C9-O10-C11-C12 -178°; O10-C11-C12-C13 -64°; C14-C15-C16-C17 68° | 1.22 |
| 3 | C1-S2-C5-C6 -175°; C8-C9-O10-C11 63°; C9-O10-C11-C12 -107°; O10-C11-C12-C13 -57°; C14-C15-C16-C17 -177° | 1.62 |
| 4 | C1-S2-C5-C6 -67°; C8-C9-O10-C11 172°; C9-O10-C11-C12 -174°; O10-C11-C12-C13 -66°; C14-C15-C16-C17 -178° | 2.04 |
| 5 | C1-S2-C5-C6 59°; C8-C9-O10-C11 82°; C9-O10-C11-C12 -179°; O10-C11-C12-C13 58°; C14-C15-C16-C17 -60° | 2.64 |

### CN(c1nnc(F)s1)[C@@H](CCn1nccn1)/N=C/C1CCCC1

| conformer | shape | energy above the lowest (kcal/mol) |
| --- | --- | --- |
| 1 | C1-N2-C3-N4 -162°; C1-N2-C9-C10 -53°; N2-C9-C10-C11 -56°; C9-C10-C11-N12 177°; C10-C11-N12-N13 94° | 0.00 |
| 2 | C1-N2-C3-N4 -8°; C1-N2-C9-C10 -63°; N2-C9-C10-C11 -172°; C9-C10-C11-N12 60°; C10-C11-N12-N13 -112° | 0.32 |
| 3 | C1-N2-C3-N4 7°; C1-N2-C9-C10 -55°; N2-C9-C10-C11 -55°; C9-C10-C11-N12 -178°; C10-C11-N12-N13 85° | 0.88 |
| 4 | C1-N2-C3-N4 165°; C1-N2-C9-C10 -60°; N2-C9-C10-C11 -59°; C9-C10-C11-N12 177°; C10-C11-N12-N13 -88° | 2.20 |
| 5 | C1-N2-C3-N4 4°; C1-N2-C9-C10 -103°; N2-C9-C10-C11 53°; C9-C10-C11-N12 -78°; C10-C11-N12-N13 135° | 4.52 |

### CN(c1nnc(F)s1)[C@@H](CCn1nccn1)/N=C\C1CCCC1

| conformer | shape | energy above the lowest (kcal/mol) |
| --- | --- | --- |
| 1 | C1-N2-C3-N4 9°; C1-N2-C9-C10 -66°; N2-C9-C10-C11 -55°; C9-C10-C11-N12 -56°; C10-C11-N12-N13 -47° | 0.00 |
| 2 | C1-N2-C3-N4 -177°; C1-N2-C9-C10 -59°; N2-C9-C10-C11 -51°; C9-C10-C11-N12 -53°; C10-C11-N12-N13 139° | 0.44 |
| 3 | C1-N2-C3-N4 -160°; C1-N2-C9-C10 -57°; N2-C9-C10-C11 -55°; C9-C10-C11-N12 -179°; C10-C11-N12-N13 -89° | 0.74 |
| 4 | C1-N2-C3-N4 -160°; C1-N2-C9-C10 -58°; N2-C9-C10-C11 -54°; C9-C10-C11-N12 -178°; C10-C11-N12-N13 -88° | 0.75 |
| 5 | C1-N2-C3-N4 -160°; C1-N2-C9-C10 -56°; N2-C9-C10-C11 -55°; C9-C10-C11-N12 -180°; C10-C11-N12-N13 -87° | 0.75 |

### O=C1C[C@@H](S)C(=O)N1

| conformer | shape | energy above the lowest (kcal/mol) |
| --- | --- | --- |
| 1 | C3-C4-S5-H12 165° | 0.00 |
| 2 | C3-C4-S5-H12 57° | 1.80 |
| 3 | C3-C4-S5-H12 -56° | 2.14 |

### CCNN(C(C)=O)c1ccc(SC)s1

| conformer | shape | energy above the lowest (kcal/mol) |
| --- | --- | --- |
| 1 | C1-C2-N3-N4 -168°; C2-N3-N4-C5 -107°; N3-N4-C5-C6 -1°; N3-N4-C8-C9 3°; C10-C11-S12-C13 98° | 0.00 |
| 2 | C1-C2-N3-N4 -177°; C2-N3-N4-C5 99°; N3-N4-C5-C6 172°; N3-N4-C8-C9 148°; C10-C11-S12-C13 108° | 0.06 |
| 3 | C1-C2-N3-N4 73°; C2-N3-N4-C5 -113°; N3-N4-C5-C6 -4°; N3-N4-C8-C9 7°; C10-C11-S12-C13 97° | 0.26 |
| 4 | C1-C2-N3-N4 72°; C2-N3-N4-C5 93°; N3-N4-C5-C6 170°; N3-N4-C8-C9 148°; C10-C11-S12-C13 -95° | 0.61 |